(CdO)2 clusters by shape (±0.4 kcal/mol), calculated:

| shape | neighbours per atom | length × width × height (Å) | energy above the lowest (kcal/mol) |
| --- | --- | --- | --- |
| chain | 1.5 | 5.9 × 0.0 × 0.0 | 5.9 |
| flat ring | 2.0 | 2.5 × 2.1 × 0.0 | 0.0 |

Lowest (Å):
Cd 0.295 2.545 0.717
O 2.363 2.802 0.915
O -0.103 1.453 2.459
Cd 1.966 1.710 2.657

---

(CsCl)5 clusters by shape (±0.017 eV):

| shape | neighbours per atom | length × width × height (Å) | energy above the lowest (eV) |
| --- | --- | --- | --- |
| flat sheet | 2.6 | 13.0 × 3.4 × 0.1 | 0.74 |
| irregular | 3.4 | 6.1 × 6.1 × 3.7 | 0.00 |
| flat ring | 2.0 | 10.2 × 9.8 × 0.1 | 1.49 |

Lowest (Å):
Cl 1.266 -5.055 0.274
Cl -0.106 -2.903 -3.620
Cs -1.321 0.660 1.553
Cl -2.832 -0.097 -1.115
Cs 2.593 -3.369 -2.046
Cl 1.251 -0.825 -0.170
Cs -1.566 -3.249 -0.515
Cl -1.466 -2.245 2.782
Cs -0.342 0.192 -3.036
Cs 1.619 -2.887 2.544

---

(NaF)8 clusters by shape (±0.017 eV):

| shape | neighbours per atom | length × width × height (Å) | energy above the lowest (eV) |
| --- | --- | --- | --- |
| block of 2 × 2 × 4 atoms | 3.5 | 6.5 × 2.3 × 2.3 | 0.00 |
| hollow cage | 3.0 | 5.7 × 3.8 × 3.8 | 0.40 |
| stack of 2 rings of 8 atoms | 3.0 | 5.2 × 5.1 × 2.2 | 0.55 |

Lowest (Å):
Na (0.08, 0.08, 0.19); F (-0.01, -0.01, 2.33); Na (0.02, 0.01, 4.49); F (0.05, 0.04, 6.66); F (0.04, 2.22, 0.15); Na (0.02, 2.25, 2.32); F (-0.00, 2.28, 4.49); Na (0.10, 2.18, 6.63); F (2.22, 0.04, 0.15); Na (2.25, 0.01, 2.32); F (2.29, -0.01, 4.48); Na (2.19, 0.09, 6.62); Na (2.17, 2.18, 0.18); F (2.28, 2.28, 2.32); Na (2.26, 2.25, 4.49); F (2.24, 2.22, 6.65)

---

(TlCl)12 clusters by shape (machine-learned potential, ±0.4 kcal/mol):

shape: hollow cage, irregular, stack of 2 rings of 12 atoms
neighbours per atom: 3.0, 2.5, 3.0
length × width × height (Å): 11.7 × 5.5 × 5.5, 8.3 × 7.2 × 7.1, 11.4 × 11.3 × 3.1
energy above the lowest of the shapes tried (kcal/mol): 13.6, 0.0, 37.8

Lowest (Å):
atom,x,y,z
Cl,0.322,1.213,-2.984
Tl,-0.356,-1.554,-3.785
Tl,3.117,0.711,-2.691
Cl,2.494,-2.018,-2.170
Tl,-2.471,2.231,-2.883
Cl,-3.050,-0.707,-3.516
Cl,2.792,1.207,0.117
Cl,-1.206,4.493,-1.374
Tl,1.546,3.845,-1.347
Tl,1.482,-4.438,-1.250
Tl,3.679,-1.499,0.886
Cl,1.266,-3.338,1.431
Tl,-3.643,-1.557,-0.878
Cl,-1.208,-3.353,-1.411
Tl,-1.574,3.819,1.353
Cl,-2.752,1.148,-0.117
Cl,1.164,4.516,1.377
Cl,3.072,-0.653,3.522
Tl,2.460,2.268,2.892
Tl,-1.406,-4.470,1.267
Cl,-2.445,-2.064,2.191
Tl,0.393,-1.547,3.801
Tl,-3.109,0.661,2.683
Cl,-0.322,1.209,2.986